Computed conformers of CC(C)[C@H](O)CC(=O)CB(O)O (gas phase, atoms numbered as in the SMILES, hydrogens last, from a machine-learned potential, ±0.004 eV):

conformer	shape	energy above the lowest (eV)
1	C1-C2-C4-O5 59°; C2-C4-O5-H21 170°; C2-C4-C6-C7 -175°; C4-C6-C7-O8 -6°; C6-C7-C9-B10 -133°; hydrogen bond O5-H···O8 2.13 Å; hydrogen bond O11-H···O8 1.97 Å	0.000
2	C1-C2-C4-O5 -60°; C2-C4-O5-H21 57°; C2-C4-C6-C7 56°; C4-C6-C7-O8 -97°; C6-C7-C9-B10 -127°; hydrogen bond O12-H···O8 1.96 Å	0.112
3	C1-C2-C4-O5 59°; C2-C4-O5-H21 171°; C2-C4-C6-C7 -176°; C4-C6-C7-O8 -6°; C6-C7-C9-B10 -132°; hydrogen bond O5-H···O8 2.12 Å; hydrogen bond O11-H···O8 1.97 Å	0.129